Calculated bond dissociation enthalpies of O=C(CB(O)O)OO (isolated molecules, 298.15 K, some bonds left out, ±1.9 kJ/mol)

bond	radicals formed	bond dissociation enthalpy (kJ/mol)
O-O	[O]C(=O)CB(O)O + [OH] (hydroxyl radical)	184.0
C-O	O=[C]CB(O)O + [O]O	337.8
C-H	O=C([CH]B(O)O)OO + [H] (hydrogen atom)	394.7
O-H	[O]OC(=O)CB(O)O + [H] (hydrogen atom)	396.9
C-B	[CH2]C(=O)OO + O[B]O	426.0
O-H	[O]B(O)CC(=O)OO + [H] (hydrogen atom)	494.9
B-O	O=C(C[B]O)OO + [OH] (hydroxyl radical)	636.2